## Enthalpies of homolysis (calculated, gas phase, 298.15 K, some bonds left out, machine-learned potential, ±0.5 kcal/mol)

### CC(=O)NCC(C)CC(N)=O

| bond | radicals formed | enthalpy of homolysis (kcal/mol) |
| --- | --- | --- |
| C-C | [CH2]NC(C)=O + C[CH]CC(N)=O | 86.6 |
| C-C | CC(=O)NC[CH]CC(N)=O + [CH3] | 88.7 |
| C-C | [CH3] + CC(CN[C]=O)CC(N)=O | 89.9 |
| C-C | C[CH]CNC(C)=O + [CH2]C(N)=O | 90.1 |
| C-C | [CH2]C(C)CNC(C)=O + N[C]=O | 91.8 |
| C-H | CC(=O)N[CH]C(C)CC(N)=O + [H] | 93.8 |
| C-H | C[C](CNC(C)=O)CC(N)=O + [H] | 96.3 |
| C-H | CC(=O)NCC(C)[CH]C(N)=O + [H] | 97.3 |
| C-H | [CH2]C(=O)NCC(C)CC(N)=O + [H] | 98.6 |
| C-N | CC([NH])=O + [CH2]C(C)CC(N)=O | 100.6 |
| C-N | C[C]=O + CC(C[NH])CC(N)=O | 100.7 |
| C-H | [CH2]C(CNC(C)=O)CC(N)=O + [H] | 102.0 |
| C-N | CC(=O)NCC(C)C[C]=O + [NH2] | 102.0 |
| N-H | CC(=O)[N]CC(C)CC(N)=O + [H] | 108.4 |
| N-H | CC(=O)NCC(C)CC([NH])=O + [H] | 112.9 |

### CC(=O)NCC(C)CCN

| bond | radicals formed | enthalpy of homolysis (kcal/mol) |
| --- | --- | --- |
| C-C | [CH2]C(C)CNC(C)=O + [CH2]N | 83.5 |
| C-C | [CH2]NC(C)=O + C[CH]CCN | 83.5 |
| C-N | [CH2]CC(C)CNC(C)=O + [NH2] | 87.0 |
| C-C | [CH3] + CC(CCN)CN[C]=O | 87.8 |
| C-C | CC(=O)NC[CH]CCN + [CH3] | 88.4 |
| C-C | C[CH]CNC(C)=O + [CH2]CN | 90.3 |
| C-H | CC(=O)NCC(C)C[CH]N + [H] | 90.6 |
| C-H | CC(=O)N[CH]C(C)CCN + [H] | 95.3 |
| C-N | C[C]=O + CC(C[NH])CCN | 98.1 |
| C-N | CC([NH])=O + [CH2]C(C)CCN | 98.2 |
| C-H | CC(=O)NCC(C)[CH]CN + [H] | 98.5 |
| C-H | C[C](CCN)CNC(C)=O + [H] | 99.0 |
| C-H | [CH2]C(=O)NCC(C)CCN + [H] | 99.7 |
| N-H | CC(=O)NCC(C)CC[NH] + [H] | 100.8 |
| C-H | [CH2]C(CCN)CNC(C)=O + [H] | 102.0 |
| N-H | CC(=O)[N]CC(C)CCN + [H] | 108.2 |

### CC(=O)NCC(C)CCO

| bond | radicals formed | enthalpy of homolysis (kcal/mol) |
| --- | --- | --- |
| C-C | [CH2]NC(C)=O + C[CH]CCO | 85.3 |
| C-C | CC(=O)NC[CH]CCO + [CH3] | 88.6 |
| C-C | [CH2]C(C)CNC(C)=O + [CH2]O | 89.6 |
| C-C | [CH3] + CC(CCO)CN[C]=O | 90.0 |
| C-C | C[CH]CNC(C)=O + [CH2]CO | 91.9 |
| C-H | CC(=O)N[CH]C(C)CCO + [H] | 96.4 |
| C-O | [CH2]CC(C)CNC(C)=O + [OH] | 97.3 |
| C-N | C[C]=O + CC(C[NH])CCO | 97.3 |
| C-H | CC(=O)NCC(C)C[CH]O + [H] | 98.1 |
| C-H | [CH2]C(=O)NCC(C)CCO + [H] | 98.5 |
| C-H | CC(=O)NCC(C)[CH]CO + [H] | 98.8 |
| C-N | CC([NH])=O + [CH2]C(C)CCO | 99.5 |
| C-H | C[C](CCO)CNC(C)=O + [H] | 99.9 |
| C-H | [CH2]C(CCO)CNC(C)=O + [H] | 102.2 |
| O-H | CC(=O)NCC(C)CC[O] + [H] | 107.3 |
| N-H | CC(=O)[N]CC(C)CCO + [H] | 108.2 |

### CC(=O)NCC(C)COC(C)=O

| bond | radicals formed | enthalpy of homolysis (kcal/mol) |
| --- | --- | --- |
| C-C | [CH2]NC(C)=O + C[CH]COC(C)=O | 83.7 |
| C-C | CC(=O)NC[CH]COC(C)=O + [CH3] | 88.5 |
| C-C | [CH3] + CC(=O)OCC(C)CN[C]=O | 88.6 |
| C-C | C[CH]CNC(C)=O + [CH2]OC(C)=O | 89.8 |
| C-O | [CH2]C(C)CNC(C)=O + CC([O])=O | 90.2 |
| C-H | CC(=O)N[CH]C(C)COC(C)=O + [H] | 92.1 |
| C-C | CC(=O)NCC(C)CO[C]=O + [CH3] | 92.8 |
| C-H | C[C](CNC(C)=O)COC(C)=O + [H] | 96.0 |
| C-N | CC([NH])=O + [CH2]C(C)COC(C)=O | 97.0 |
| C-N | C[C]=O + CC(=O)OCC(C)C[NH] | 97.2 |
| C-H | CC(=O)NCC(C)[CH]OC(C)=O + [H] | 97.2 |
| C-H | [CH2]C(=O)NCC(C)COC(C)=O + [H] | 98.4 |
| C-H | [CH2]C(=O)OCC(C)CNC(C)=O + [H] | 99.5 |
| C-O | CC(=O)NCC(C)C[O] + C[C]=O | 100.2 |
| N-H | CC(=O)[N]CC(C)COC(C)=O + [H] | 107.2 |

### CC(=O)NCC(C)CS(C)(=O)=O

| bond | radicals formed | enthalpy of homolysis (kcal/mol) |
| --- | --- | --- |
| C-S | CC(=O)NCC(C)C[S](=O)=O + [CH3] | 71.9 |
| C-S | [CH2]C(C)CNC(C)=O + C[S](=O)=O | 74.9 |
| C-C | [CH2]NC(C)=O + C[CH]CS(C)(=O)=O | 83.1 |
| C-C | CC(=O)NC[CH]CS(C)(=O)=O + [CH3] | 87.7 |
| C-C | [CH3] + CC(CN[C]=O)CS(C)(=O)=O | 88.4 |
| C-H | CC(=O)N[CH]C(C)CS(C)(=O)=O + [H] | 93.6 |
| C-C | C[CH]CNC(C)=O + [CH2]S(C)(=O)=O | 94.8 |
| C-H | C[C](CNC(C)=O)CS(C)(=O)=O + [H] | 95.6 |
| C-H | [CH2]C(=O)NCC(C)CS(C)(=O)=O + [H] | 98.5 |
| C-N | C[C]=O + CC(C[NH])CS(C)(=O)=O | 98.7 |
| C-H | CC(=O)NCC(C)[CH]S(C)(=O)=O + [H] | 99.5 |
| C-N | CC([NH])=O + [CH2]C(C)CS(C)(=O)=O | 99.7 |
| C-H | [CH2]C(CNC(C)=O)CS(C)(=O)=O + [H] | 102.1 |
| C-H | [CH2]S(=O)(=O)CC(C)CNC(C)=O + [H] | 104.9 |
| N-H | CC(=O)[N]CC(C)CS(C)(=O)=O + [H] | 109.7 |

### CC(=O)OCC(C)CBr

| bond | radicals formed | enthalpy of homolysis (kcal/mol) |
| --- | --- | --- |
| C-Br | [CH2]C(C)COC(C)=O + [Br] | 71.9 |
| C-C | [CH2]OC(C)=O + C[CH]CBr | 85.4 |
| C-C | CC(=O)OC[CH]CBr + [CH3] | 87.7 |
| C-C | C[CH]COC(C)=O + [CH2]Br | 89.6 |
| C-O | CC([O])=O + [CH2]C(C)CBr | 89.7 |
| C-H | C[C](CBr)COC(C)=O + [H] | 94.3 |
| C-C | [CH3] + CC(CBr)CO[C]=O | 94.5 |
| C-H | CC(=O)O[CH]C(C)CBr + [H] | 98.7 |
| C-H | [CH2]C(=O)OCC(C)CBr + [H] | 99.1 |
| C-H | CC(=O)OCC(C)[CH]Br + [H] | 99.5 |
| C-O | C[C]=O + CC(C[O])CBr | 99.8 |
| C-H | [CH2]C(CBr)COC(C)=O + [H] | 102.2 |